**Isomers of C9H13ClO2 (computed, gas phase, 298.15 K, ±0.01 eV)**

{"isomer": "C=C[C@@H](Cl)C[C@H](C=C)OC(C)=O", "enthalpy_above_the_lowest_of_these_ev": 0.026}
{"isomer": "C=C[C@@H](Cl)C[C@@H](C=C)OC(C)=O", "enthalpy_above_the_lowest_of_these_ev": 0.000}